# Vibrations of FC[C@@H]1CC[C@H](c2ccc(Cl)cc2)C1, C12H14ClF, calculated (gas phase, harmonic)

Harmonic vibrations (cm^-1): 24, 40, 68, 112, 134, 183, 222, 234, 264, 325, 345, 388, 417, 477, 498, 534, 560, 643, 666, 707, 733, 780, 832, 840, 844, 876, 932, 935, 950, 964, 982, 985, 1004, 1034, 1040, 1072, 1118, 1120, 1130, 1142, 1174, 1198, 1216, 1224, 1247, 1277, 1279, 1300, 1318, 1327, 1338, 1347, 1348, 1381, 1393, 1419, 1445, 1491, 1495, 1510, 1519, 1533, 1620, 1646, 3020, 3042, 3050, 3053, 3055, 3061, 3099, 3105, 3108, 3113, 3174, 3175, 3210, 3210
Zero-point energy: 614 kJ/mol
Entropy at 298.15 K (vibrations below 60 cm^-1 counted as 60): 469.7 J/(mol K)
Rotational constants (GHz): 1.694, 0.246, 0.229